# Geometry (calculated, gas phase, Å, at the energy minimum)

27
C9H13NO3S
O -0.5741 -1.7003 -2.3312
H 0.0607 1.2192 1.0755
H -1.2624 -0.7862 0.9522
H 1.3089 -2.3884 3.2231
O -0.6695 -3.1441 -0.3024
S -0.4243 -1.8833 -0.9254
C -0.6639 3.3101 -1.4956
H 2.7436 -1.3553 3.0266
C 1.6509 -1.3778 2.9852
H 1.4208 -2.8593 0.9207
H 2.7666 -1.7223 0.6364
H -0.4648 4.3134 -1.8446
H -2.4696 -1.0011 -0.3384
C -1.4547 -0.6736 -0.1121
C -1.7351 1.1723 -1.7939
H -2.3515 0.5058 -2.3811
O 1.1804 -0.9707 1.7157
C -1.1888 0.7215 -0.5920
C 1.6798 -1.8223 0.7014
N 1.1255 -1.4863 -0.5711
H 0.5147 3.5218 0.2860
C -1.4743 2.4603 -2.2425
C -0.1132 2.8652 -0.2996
H 1.4160 -0.6117 -0.9840
H 1.2524 -0.6815 3.7162
H -1.9018 2.8002 -3.1750
C -0.3725 1.5742 0.1501

Structure: COCNS(=O)(=O)Cc1ccccc1